**Bond dissociation enthalpy by substituent, computed (gas phase, 298.15 K, from a machine-learned potential, ±0.5 kcal/mol)**

substituent,molecule,product,bond dissociation enthalpy (kcal/mol)
H,CSc1ccncn1,CSc1[c]cncn1 + [H],114.5
ethynyl,C#Cc1nccc(SC)n1,C#Cc1nc[c]c(SC)n1 + [H],115.0
carbamoyl,CSc1ccnc(C(N)=O)n1,CSc1[c]cnc(C(N)=O)n1 + [H],115.1
cyclopropyl,CSc1ccnc(C2CC2)n1,CSc1[c]cnc(C2CC2)n1 + [H],115.1
4-methoxyphenyl,COc1ccc(-c2nccc(SC)n2)cc1,COc1ccc(-c2nc[c]c(SC)n2)cc1 + [H],115.2
4-chlorophenyl,CSc1ccnc(-c2ccc(Cl)cc2)n1,CSc1[c]cnc(-c2ccc(Cl)cc2)n1 + [H],115.2
trifluoromethyl,CSc1ccnc(C(F)(F)F)n1,CSc1[c]cnc(C(F)(F)F)n1 + [H],115.3
cyano,CSc1ccnc(C#N)n1,CSc1[c]cnc(C#N)n1 + [H],115.3
carboxy,CSc1ccnc(C(=O)O)n1,CSc1[c]cnc(C(=O)O)n1 + [H],115.4
nitro,CSc1ccnc([N+](=O)[O-])n1,CSc1[c]cnc([N+](=O)[O-])n1 + [H],115.9
methoxy,COc1nccc(SC)n1,COc1nc[c]c(SC)n1 + [H],116.2
acetamido,CSc1ccnc(NC(C)=O)n1,CSc1[c]cnc(NC(C)=O)n1 + [H],116.3

substituent,molecule,product,bond dissociation enthalpy (kcal/mol)
amino,NCNC(=O)OCC(N)=O,NCN[C]=O + NC(=O)C[O],97.2
hydroxymethyl,NC(=O)COC(=O)NCCO,NC(=O)C[O] + O=[C]NCCO,97.6
methoxy,COCNC(=O)OCC(N)=O,COCN[C]=O + NC(=O)C[O],97.7
aminomethyl,NCCNC(=O)OCC(N)=O,NCCN[C]=O + NC(=O)C[O],97.8
acetoxy,CC(=O)OCNC(=O)OCC(N)=O,CC(=O)OCN[C]=O + NC(=O)C[O],97.9
cyclopropyl,NC(=O)COC(=O)NCC1CC1,NC(=O)C[O] + O=[C]NCC1CC1,97.9
methylthio,CSCNC(=O)OCC(N)=O,CSCN[C]=O + NC(=O)C[O],97.9
ethyl,CCCNC(=O)OCC(N)=O,CCCN[C]=O + NC(=O)C[O],97.9
isopropyl,CC(C)CNC(=O)OCC(N)=O,CC(C)CN[C]=O + NC(=O)C[O],98.0
tert-butyl,CC(C)(C)CNC(=O)OCC(N)=O,CC(C)(C)CN[C]=O + NC(=O)C[O],98.2
mercapto,NC(=O)COC(=O)NCS,NC(=O)C[O] + O=[C]NCS,98.4
formyl,NC(=O)COC(=O)NCC=O,NC(=O)C[O] + O=[C]NCC=O,98.4
cyano,N#CCNC(=O)OCC(N)=O,N#CCN[C]=O + NC(=O)C[O],98.6
acetamido,CC(=O)NCNC(=O)OCC(N)=O,CC(=O)NCN[C]=O + NC(=O)C[O],98.7
acetyl,CC(=O)CNC(=O)OCC(N)=O,CC(=O)CN[C]=O + NC(=O)C[O],98.8
hydroxy,NC(=O)COC(=O)NCO,NC(=O)C[O] + O=[C]NCO,98.8
chloro,NC(=O)COC(=O)NCCl,NC(=O)C[O] + O=[C]NCCl,99.1
methoxycarbonyl,COC(=O)CNC(=O)OCC(N)=O,COC(=O)CN[C]=O + NC(=O)C[O],99.3
carbamoyl,NC(=O)CNC(=O)OCC(N)=O,NC(=O)CN[C]=O + NC(=O)C[O],99.4
nitro,NC(=O)COC(=O)NC[N+](=O)[O-],NC(=O)C[O] + O=[C]NC[N+](=O)[O-],101.0

substituent,molecule,product,bond dissociation enthalpy (kcal/mol)
aminomethyl,CC(CCN)OC(=O)CBr,[CH3] + NCC[CH]OC(=O)CBr,89.9
H,CC(C)OC(=O)CBr,[CH3] + C[CH]OC(=O)CBr,90.2
isopropenyl,C=C(C)CC(C)OC(=O)CBr,C=C(C)C[CH]OC(=O)CBr + [CH3],90.6
vinyl,C=CCC(C)OC(=O)CBr,C=CC[CH]OC(=O)CBr + [CH3],90.9
benzyl,CC(CCc1ccccc1)OC(=O)CBr,[CH3] + O=C(CBr)O[CH]CCc1ccccc1,90.9
2-hydroxyethyl,CC(CCCO)OC(=O)CBr,[CH3] + O=C(CBr)O[CH]CCCO,90.9
phenoxy,CC(COc1ccccc1)OC(=O)CBr,[CH3] + O=C(CBr)O[CH]COc1ccccc1,91.4
2-oxopropyl,CC(=O)CCC(C)OC(=O)CBr,CC(=O)CC[CH]OC(=O)CBr + [CH3],91.4
carboxy,CC(CC(=O)O)OC(=O)CBr,[CH3] + O=C(O)C[CH]OC(=O)CBr,91.5